# Conformers (calculated, gas phase, atoms numbered as in the SMILES, hydrogens last, from a machine-learned potential, ±0.1 kcal/mol)

## CS/C=C\[C@H](O)CF

conformer: shape | relative energy (kcal/mol)
1: C1-S2-C3-C4 159°; C3-C4-C5-O6 -154°; C4-C5-O6-H15 -174°; C4-C5-C7-F8 178° | 0.00
2: C1-S2-C3-C4 154°; C3-C4-C5-O6 -146°; C4-C5-O6-H15 -75°; C4-C5-C7-F8 65° | 1.35
3: C1-S2-C3-C4 156°; C3-C4-C5-O6 -134°; C4-C5-O6-H15 54°; C4-C5-C7-F8 -65° | 2.08
4: C1-S2-C3-C4 157°; C3-C4-C5-O6 -128°; C4-C5-O6-H15 50°; C4-C5-C7-F8 52° | 2.09

## CS/C=C/[C@H](O)CO

1: C1-S2-C3-C4 152°; C3-C4-C5-O6 8°; C4-C5-O6-H15 -88°; C4-C5-C7-O8 69°; C5-C7-O8-H18 -63°; hydrogen bond O6-H···O8 2.22 Å | 0.00
2: C1-S2-C3-C4 176°; C3-C4-C5-O6 -122°; C4-C5-O6-H15 58°; C4-C5-C7-O8 178°; C5-C7-O8-H18 -50° | 0.24
3: C1-S2-C3-C4 150°; C3-C4-C5-O6 8°; C4-C5-O6-H15 -168°; C4-C5-C7-O8 -180°; C5-C7-O8-H18 -167°; hydrogen bond O6-H···O8 2.22 Å | 0.51
4: C1-S2-C3-C4 171°; C3-C4-C5-O6 -111°; C4-C5-O6-H15 41°; C4-C5-C7-O8 62°; C5-C7-O8-H18 52° | 0.59
5: C1-S2-C3-C4 -176°; C3-C4-C5-O6 11°; C4-C5-O6-H15 70°; C4-C5-C7-O8 -175°; C5-C7-O8-H18 -53° | 0.65

## CS/C=C\[C@H](O)CO

1: C1-S2-C3-C4 158°; C3-C4-C5-O6 -139°; C4-C5-O6-H15 67°; C4-C5-C7-O8 179°; C5-C7-O8-H18 -50° | 0.00
2: C1-S2-C3-C4 156°; C3-C4-C5-O6 -154°; C4-C5-O6-H15 -162°; C4-C5-C7-O8 175°; C5-C7-O8-H18 74°; hydrogen bond O6-H···O8 2.25 Å | 0.32
3: C1-S2-C3-C4 159°; C3-C4-C5-O6 -157°; C4-C5-O6-H15 -84°; C4-C5-C7-O8 66°; C5-C7-O8-H18 -73°; hydrogen bond O6-H···O8 2.28 Å | 1.07
4: C1-S2-C3-C4 155°; C3-C4-C5-O6 -144°; C4-C5-O6-H15 -50°; C4-C5-C7-O8 179°; C5-C7-O8-H18 -42°; hydrogen bond O8-H···O6 2.25 Å | 1.62

## CS/C=C/[C@H](O)Cc1ccccc1

1: C1-S2-C3-C4 149°; C3-C4-C5-O6 4°; C4-C5-O6-H20 -177°; C4-C5-C7-C8 -179°; C5-C7-C8-C9 -95° | 0.00
2: C1-S2-C3-C4 144°; C3-C4-C5-O6 -131°; C4-C5-O6-H20 52°; C4-C5-C7-C8 -66°; C5-C7-C8-C9 -80° | 0.23
3: C1-S2-C3-C4 151°; C3-C4-C5-O6 -121°; C4-C5-O6-H20 49°; C4-C5-C7-C8 -65°; C5-C7-C8-C9 -83° | 0.26
4: C1-S2-C3-C4 176°; C3-C4-C5-O6 -118°; C4-C5-O6-H20 45°; C4-C5-C7-C8 52°; C5-C7-C8-C9 -100° | 1.08

## CS/C=C/[C@H](O)OC(F)(F)F

1: C1-S2-C3-C4 -170°; C3-C4-C5-O6 -8°; C4-C5-O6-H18 172°; C4-C5-O7-C8 -150°; C5-O7-C8-F9 -172° | 0.00
2: C1-S2-C3-C4 177°; C3-C4-C5-O6 127°; C4-C5-O6-H18 -47°; C4-C5-O7-C8 -146°; C5-O7-C8-F9 -177° | 0.11
3: C1-S2-C3-C4 178°; C3-C4-C5-O6 -18°; C4-C5-O6-H18 -54°; C4-C5-O7-C8 -148°; C5-O7-C8-F9 -176° | 0.50
4: C1-S2-C3-C4 174°; C3-C4-C5-O6 134°; C4-C5-O6-H18 169°; C4-C5-O7-C8 -149°; C5-O7-C8-F9 -53° | 0.53
5: C1-S2-C3-C4 -180°; C3-C4-C5-O6 -124°; C4-C5-O6-H18 176°; C4-C5-O7-C8 -151°; C5-O7-C8-F9 -53° | 0.69

## CS/C=C\[C@H](O)OC(F)(F)F

1: C1-S2-C3-C4 156°; C3-C4-C5-O6 -153°; C4-C5-O6-H18 173°; C4-C5-O7-C8 -153°; C5-O7-C8-F9 -53° | 0.00
2: C1-S2-C3-C4 -158°; C3-C4-C5-O6 -69°; C4-C5-O6-H18 -42°; C4-C5-O7-C8 -150°; C5-O7-C8-F9 -58° | 0.57
3: C1-S2-C3-C4 155°; C3-C4-C5-O6 -136°; C4-C5-O6-H18 -53°; C4-C5-O7-C8 -147°; C5-O7-C8-F9 64° | 1.43